Calculated bond dissociation enthalpy by substituent (isolated molecules, 298.15 K, from a machine-learned potential, ±0.03 eV)

| substituent | molecule | product | bond dissociation enthalpy (eV) |
| --- | --- | --- | --- |
| hydroxy | O=C(NC(O)Cc1ccccc1)c1ccccc1 | O=C(NC(O)Cc1ccccc1)c1c[c]ccc1 + [H] | 4.878 |
| amino | NC(Cc1ccccc1)NC(=O)c1ccccc1 | NC(Cc1ccccc1)NC(=O)c1c[c]ccc1 + [H] | 4.886 |
| H | O=C(NCCc1ccccc1)c1ccccc1 | O=C(NCCc1ccccc1)c1c[c]ccc1 + [H] | 4.891 |
| fluoro | O=C(NC(F)Cc1ccccc1)c1ccccc1 | O=C(NC(F)Cc1ccccc1)c1c[c]ccc1 + [H] | 4.896 |
| bromo | O=C(NC(Br)Cc1ccccc1)c1ccccc1 | O=C(NC(Br)Cc1ccccc1)c1c[c]ccc1 + [H] | 4.898 |

| substituent | molecule | product | bond dissociation enthalpy (eV) |
| --- | --- | --- | --- |
| ethyl | CCc1cccc(CCC2CC2)c1 | CCc1c[c]cc(CCC2CC2)c1 + [H] | 4.868 |
| phenyl | c1ccc(-c2cccc(CCC3CC3)c2)cc1 | [c]1cc(CCC2CC2)cc(-c2ccccc2)c1 + [H] | 4.876 |
| chloro | Clc1cccc(CCC2CC2)c1 | Clc1c[c]cc(CCC2CC2)c1 + [H] | 4.886 |
| formyl | O=Cc1cccc(CCC2CC2)c1 | O=Cc1c[c]cc(CCC2CC2)c1 + [H] | 4.887 |
| carboxy | O=C(O)c1cccc(CCC2CC2)c1 | O=C(O)c1c[c]cc(CCC2CC2)c1 + [H] | 4.892 |

| substituent | molecule | product | bond dissociation enthalpy (eV) |
| --- | --- | --- | --- |
| formyl | CCCCC=O | C[CH]CCC=O + [H] | 4.277 |
| isopropyl | CCCCC(C)C | C[CH]CCC(C)C + [H] | 4.278 |
| acetamido | CCCCNC(C)=O | C[CH]CCNC(C)=O + [H] | 4.280 |
| fluoro | CCCCF | C[CH]CCF + [H] | 4.289 |
| methoxycarbonyl | CCCCC(=O)OC | C[CH]CCC(=O)OC + [H] | 4.296 |